Deprotonation enthalpy by substituent (calculated, gas phase, 298.15 K, ±2 kJ/mol)

substituent: molecule, product, deprotonation enthalpy (kJ/mol)
- bromo: O=C(NCCO)c1cccc(Br)c1, O=C([N-]CCO)c1cccc(Br)c1, 1420
- chloro: O=C(NCCO)c1cccc(Cl)c1, O=C([N-]CCO)c1cccc(Cl)c1, 1422
- acetamido: CC(=O)Nc1cccc(C(=O)NCCO)c1, CC(=O)Nc1cccc(C(=O)[N-]CCO)c1, 1430
- acetoxy: CC(=O)Oc1cccc(C(=O)NCCO)c1, CC(=O)Oc1cccc(C(=O)[N-]CCO)c1, 1430
- methylthio: CSc1cccc(C(=O)NCCO)c1, CSc1cccc(C(=O)[N-]CCO)c1, 1433
- phenyl: O=C(NCCO)c1cccc(-c2ccccc2)c1, O=C([N-]CCO)c1cccc(-c2ccccc2)c1, 1434
- vinyl: C=Cc1cccc(C(=O)NCCO)c1, C=Cc1cccc(C(=O)[N-]CCO)c1, 1435
- aminomethyl: NCc1cccc(C(=O)NCCO)c1, NCc1cccc(C(=O)[N-]CCO)c1, 1437
- tert-butyl: CC(C)(C)c1cccc(C(=O)NCCO)c1, CC(C)(C)c1cccc(C(=O)[N-]CCO)c1, 1441
- isopropyl: CC(C)c1cccc(C(=O)NCCO)c1, CC(C)c1cccc(C(=O)[N-]CCO)c1, 1442
- methyl: Cc1cccc(C(=O)NCCO)c1, Cc1cccc(C(=O)[N-]CCO)c1, 1444
- amino: Nc1cccc(C(=O)NCCO)c1, Nc1cccc(C(=O)[N-]CCO)c1, 1447